**Enthalpies of homolysis (computed, gas phase, 298.15 K, ±1.9 kJ/mol)**

**BrCC=CC1CC1**

bond	radicals formed	enthalpy of homolysis (kJ/mol)
C-Br	[Br] (bromine atom) + [CH2]C=CC1CC1	228.9
C-C	[CH2]Br + [CH]=CC1CC1	421.4
C-C	[CH]=CCBr + [CH]1CC1	465.2
C-H	Br[CH]C=CC1CC1 + [H] (hydrogen atom)	355.6
C-H	BrC[C]=CC1CC1 + [H] (hydrogen atom)	450.5
C-H	BrCC=[C]C1CC1 + [H] (hydrogen atom)	448.1
C-H	BrCC=C[C]1CC1 + [H] (hydrogen atom)	391.6
C-H	BrCC=CC1[CH]C1 + [H] (hydrogen atom)	454.3

**BrCC=CC1CCC1**

bond	radicals formed	enthalpy of homolysis (kJ/mol)
C-Br	[Br] (bromine atom) + [CH2]C=CC1CCC1	235.3
C-C	[CH2]Br + [CH]=CC1CCC1	424.7
C-C	[CH]=CCBr + [CH]1CCC1	432.5
C-H	Br[CH]C=CC1CCC1 + [H] (hydrogen atom)	356.7
C-H	BrC[C]=CC1CCC1 + [H] (hydrogen atom)	449.7
C-H	BrCC=[C]C1CCC1 + [H] (hydrogen atom)	452.0
C-H	BrCC=C[C]1CCC1 + [H] (hydrogen atom)	349.4
C-H	BrCC=CC1[CH]CC1 + [H] (hydrogen atom)	421.1
C-H	BrCC=CC1C[CH]C1 + [H] (hydrogen atom)	419.8

**BrCC=COc1ccccc1**

bond	radicals formed	enthalpy of homolysis (kJ/mol)
C-Br	[Br] (bromine atom) + [CH2]C=COc1ccccc1	231.2
C-C	[CH2]Br + [CH]=COc1ccccc1	435.4
C-O	[CH]=CCBr + [O]c1ccccc1 (phenoxy radical)	337.1
C-O	[O]C=CCBr + [c]1ccccc1 (phenyl radical)	322.9
C-H	Br[CH]C=COc1ccccc1 + [H] (hydrogen atom)	356.4
C-H	BrC[C]=COc1ccccc1 + [H] (hydrogen atom)	466.4
C-H	BrCC=[C]Oc1ccccc1 + [H] (hydrogen atom)	457.4
C-H	BrCC=COc1[c]cccc1 + [H] (hydrogen atom)	473.8
C-H	BrCC=COc1c[c]ccc1 + [H] (hydrogen atom)	472.2
C-H	BrCC=COc1cc[c]cc1 + [H] (hydrogen atom)	475.6